Calculated reaction enthalpies from bond strengths (isolated molecules, 298.15 K, bond dissociation enthalpies in kcal/mol, ±0.5 kcal/mol)

CNc1cncc(SC)n1 + hydrogen sulfide (S) -> CNS + CSc1cnccn1
Broken: N-C in CNc1cncc(SC)n1 102.1, S-H in hydrogen sulfide (S) 90.9
Formed: N-S in CNS 64.0, C-H in CSc1cnccn1 107.8
ΔH = 193.0 - 171.8 = 21.2 kcal/mol